Computed positions (Å), a relaxed molecule. Atoms in no particular order

atom x y z
O1 0.401 0.277 3.302
C2 1.741 0.634 0.635
C3 -0.156 0.267 2.235
H4 3.039 0.590 -2.601
C5 0.436 -0.120 0.892
H6 2.256 2.001 -1.700
C7 -0.681 0.152 -0.131
H8 -2.386 -2.108 -2.277
H9 -0.413 0.990 -0.780
H10 -0.121 -1.324 -1.631
C11 -0.956 -1.050 -0.994
C12 2.567 0.964 -1.704
H13 0.639 -1.192 0.942
O14 -1.556 -2.156 -0.320
H15 -2.089 0.913 2.767
C16 2.391 0.188 -0.636
H17 -3.154 -0.956 -1.061
H18 2.402 0.462 1.485
C19 -2.287 -1.512 -1.379
C20 -1.877 0.592 0.702
H21 2.718 -0.847 -0.671
H22 1.538 1.707 0.590
O23 -2.977 0.894 0.311
N24 -1.475 0.628 2.022

Bonds of each atom but hydrogen, with their lengths:
O1: C3 1.204
C2: C5 1.529, C16 1.496, H18 1.090, H22 1.093
C3: O1 1.204, C5 1.518, N24 1.384
C5: C2 1.529, C3 1.518, C7 1.539, H13 1.092
C7: C5 1.539, H9 1.093, C11 1.505, C20 1.522
C11: C7 1.505, H10 1.085, O14 1.427, C19 1.461
C12: H4 1.080, H6 1.083, C16 1.332
O14: C11 1.427, C19 1.439
C16: C2 1.496, C12 1.332, H21 1.086
C19: H8 1.082, C11 1.461, O14 1.439, H17 1.078
C20: C7 1.522, O23 1.206, N24 1.380
O23: C20 1.206
N24: C3 1.384, H15 1.007, C20 1.380

Double bonds: O1=C3, C12=C16, C20=O23

SMILES: C=CC[C@H]1C(=O)NC(=O)[C@@H]1[C@@H]1CO1

Atoms in the order of the SMILES: C12, C16, C2, C5, C3, O1, N24, C20, O23, C7, C11, C19, O14